Computed bond strengths (gas phase, 298.15 K, from a machine-learned potential, ±0.02 eV)

**COC(=O)c1cccc(NCN)c1**

bond	radicals formed	bond dissociation enthalpy (eV)
C-H	COC(=O)c1[c]ccc(NCN)c1 + [H] (hydrogen atom)	4.974
C-H	COC(=O)c1[c]c(NCN)ccc1 + [H] (hydrogen atom)	4.947
C-H	COC(=O)c1c[c]cc(NCN)c1 + [H] (hydrogen atom)	4.884
C-H	COC(=O)c1cc[c]c(NCN)c1 + [H] (hydrogen atom)	4.877
C-C	CO[C]=O + NCNc1c[c]ccc1	4.677
N-H	COC(=O)c1cccc(NC[NH])c1 + [H] (hydrogen atom)	4.395
C-N	COC(=O)c1c[c]ccc1 + [NH]CN	4.378
C-O	C[O] (methoxy radical) + NCNc1cccc([C]=O)c1	4.361
C-H	[CH2]OC(=O)c1cccc(NCN)c1 + [H] (hydrogen atom)	4.301
C-H	COC(=O)c1cccc(N[CH]N)c1 + [H] (hydrogen atom)	3.929
N-H	COC(=O)c1cccc([N]CN)c1 + [H] (hydrogen atom)	3.887
C-O	[CH3] (methyl radical) + NCNc1cccc(C([O])=O)c1	3.787
C-N	[CH2]Nc1cccc(C(=O)OC)c1 + [NH2] (amino radical)	3.476
C-N	COC(=O)c1cccc([NH])c1 + [CH2]N	3.043

**CC(=O)OCC(=O)c1ccc([N+](=O)[O-])cc1**

bond	radicals formed	bond dissociation enthalpy (eV)
C-H	CC(=O)OCC(=O)c1c[c]c([N+](=O)[O-])cc1 + [H] (hydrogen atom)	5.018
C-H	CC(=O)OCC(=O)c1[c]cc([N+](=O)[O-])cc1 + [H] (hydrogen atom)	4.870
C-O	C[C]=O (acetyl radical) + [O]CC(=O)c1ccc([N+](=O)[O-])cc1	4.368
C-H	[CH2]C(=O)OCC(=O)c1ccc([N+](=O)[O-])cc1 + [H] (hydrogen atom)	4.286
C-C	CC(=O)OC[C]=O + O=[N+]([O-])c1cc[c]cc1	4.230
C-C	[CH3] (methyl radical) + O=[C]OCC(=O)c1ccc([N+](=O)[O-])cc1	4.194
C-H	CC(=O)O[CH]C(=O)c1ccc([N+](=O)[O-])cc1 + [H] (hydrogen atom)	3.921
C-C	[CH2]OC(C)=O + O=[C]c1ccc([N+](=O)[O-])cc1	3.576
C-O	CC([O])=O + [CH2]C(=O)c1ccc([N+](=O)[O-])cc1	3.510
C-N	CC(=O)OCC(=O)c1cc[c]cc1 + O=[N+][O-]	3.129

**C=C(C)C[SiH2]c1ccccc1**

bond	radicals formed	bond dissociation enthalpy (eV)
C-H	C=C(C)C[SiH2]c1cc[c]cc1 + [H] (hydrogen atom)	4.874
C-H	[CH]=C(C)C[SiH2]c1ccccc1 + [H] (hydrogen atom)	4.871
C-H	C=C(C)C[SiH2]c1c[c]ccc1 + [H] (hydrogen atom)	4.869
C-H	C=C(C)C[SiH2]c1[c]cccc1 + [H] (hydrogen atom)	4.818
C-Si	C=C(C)C[SiH2] + [c]1ccccc1 (phenyl radical)	4.350
C-C	C=[C]C[SiH2]c1ccccc1 + [CH3] (methyl radical)	4.288
C-C	C=[C]C + [CH2][SiH2]c1ccccc1	4.242
Si-H	C=C(C)C[SiH]c1ccccc1 + [H] (hydrogen atom)	3.972
C-H	[CH2]C(=C)C[SiH2]c1ccccc1 + [H] (hydrogen atom)	3.836
C-H	C=C(C)[CH][SiH2]c1ccccc1 + [H] (hydrogen atom)	3.800
C-Si	[CH2]C(=C)C + [SiH2]c1ccccc1	3.219

**FC(F)(F)CC#CCCl**

bond	radicals formed	bond dissociation enthalpy (eV)
C-F	[F] (fluorine atom) + F[C](F)CC#CCCl	5.533
C-C	[CH2]C(F)(F)F + [C]#CCCl	5.468
C-C	[C]#CCC(F)(F)F + [CH2]Cl	5.235
C-H	FC(F)(F)[CH]C#CCCl + [H] (hydrogen atom)	3.993
C-H	FC(F)(F)CC#C[CH]Cl + [H] (hydrogen atom)	3.788
C-C	F[C](F)F + [CH2]C#CCCl	3.782
C-Cl	[CH2]C#CCC(F)(F)F + [Cl] (chlorine atom)	3.030

**CC(=O)OCC=COS(C)(=O)=O**

bond	radicals formed	bond dissociation enthalpy (eV)
C-H	CC(=O)OCC=[C]OS(C)(=O)=O + [H] (hydrogen atom)	4.891
C-H	CC(=O)OC[C]=COS(C)(=O)=O + [H] (hydrogen atom)	4.878
C-C	[CH2]OC(C)=O + [CH]=COS(C)(=O)=O	4.578
C-H	[CH2]S(=O)(=O)OC=CCOC(C)=O + [H] (hydrogen atom)	4.532
C-O	C[C]=O (acetyl radical) + CS(=O)(=O)OC=CC[O]	4.454
C-O	[CH]=CCOC(C)=O + CS([O])(=O)=O	4.393
C-H	[CH2]C(=O)OCC=COS(C)(=O)=O + [H] (hydrogen atom)	4.364
C-C	[CH3] (methyl radical) + CS(=O)(=O)OC=CCO[C]=O	4.105
C-H	CC(=O)O[CH]C=COS(C)(=O)=O + [H] (hydrogen atom)	3.771
C-S	CC(=O)OCC=CO[S](=O)=O + [CH3] (methyl radical)	3.472
C-O	CC([O])=O + [CH2]C=COS(C)(=O)=O	3.280
O-S	CC(=O)OCC=C[O] + C[S](=O)=O	2.506

**C=CC(OC=CC1CC1)OC(F)(F)F**

bond	radicals formed	bond dissociation enthalpy (eV)
C-F	C=CC(OC=CC1CC1)O[C](F)F + [F] (fluorine atom)	5.553
C-C	[CH]=COC(C=C)OC(F)(F)F + [CH]1CC1	4.898
C-H	[CH]=CC(OC=CC1CC1)OC(F)(F)F + [H] (hydrogen atom)	4.857
C-H	C=[C]C(OC=CC1CC1)OC(F)(F)F + [H] (hydrogen atom)	4.834
C-H	C=CC(OC=[C]C1CC1)OC(F)(F)F + [H] (hydrogen atom)	4.802
C-H	C=CC(O[C]=CC1CC1)OC(F)(F)F + [H] (hydrogen atom)	4.764
C-H	C=CC(OC=CC1[CH]C1)OC(F)(F)F + [H] (hydrogen atom)	4.704
C-O	C=CC([O])OC=CC1CC1 + F[C](F)F	4.475
C-C	[CH]=C (vinyl radical) + FC(F)(F)O[CH]OC=CC1CC1	4.397
C-O	C=CC([O])OC(F)(F)F + [CH]=CC1CC1	4.300
C-H	C=CC(OC=C[C]1CC1)OC(F)(F)F + [H] (hydrogen atom)	4.144
C-H	C=C[C](OC=CC1CC1)OC(F)(F)F + [H] (hydrogen atom)	3.820
C-O	C=C[CH]OC=CC1CC1 + [O]C(F)(F)F	3.689
C-O	C=C[CH]OC(F)(F)F + [O]C=CC1CC1	2.047

**CCn1nc(NNC(C)(C)C)nc1N(CN)CO**

bond	radicals formed	bond dissociation enthalpy (eV)
C-N	CCn1[c]nc(NNC(C)(C)C)n1 + NC[N]CO	4.718
O-H	CCn1nc(NNC(C)(C)C)nc1N(CN)C[O] + [H] (hydrogen atom)	4.625
C-H	[CH2]Cn1nc(NNC(C)(C)C)nc1N(CN)CO + [H] (hydrogen atom)	4.497
N-H	CCn1nc(NNC(C)(C)C)nc1N(C[NH])CO + [H] (hydrogen atom)	4.456
C-H	[CH2]C(C)(C)NNc1nc(N(CN)CO)n(CC)n1 + [H] (hydrogen atom)	4.443
C-H	CCn1nc(NNC(C)(C)C)nc1N([CH]O)CN + [H] (hydrogen atom)	4.152
C-H	CCn1nc(NNC(C)(C)C)nc1N([CH]N)CO + [H] (hydrogen atom)	3.979
C-O	[CH2]N(CN)c1nc(NNC(C)(C)C)nn1CC + [OH] (hydroxyl radical)	3.975
C-H	C[CH]n1nc(NNC(C)(C)C)nc1N(CN)CO + [H] (hydrogen atom)	3.967
C-N	CCn1n[c]nc1N(CN)CO + CC(C)(C)N[NH]	3.943
C-C	CCn1nc(NN[C](C)C)nc1N(CN)CO + [CH3] (methyl radical)	3.676
C-C	[CH3] (methyl radical) + [CH2]n1nc(NNC(C)(C)C)nc1N(CN)CO	3.660
N-H	CCn1nc(N[N]C(C)(C)C)nc1N(CN)CO + [H] (hydrogen atom)	3.581
C-N	[CH2]N(CO)c1nc(NNC(C)(C)C)nn1CC + [NH2] (amino radical)	3.554
N-H	CCn1nc([N]NC(C)(C)C)nc1N(CN)CO + [H] (hydrogen atom)	3.216
C-N	CCn1nc(NNC(C)(C)C)nc1[N]CN + [CH2]O	2.976
C-N	[CH2]C (ethyl radical) + CC(C)(C)NNC1=N[N]C(N(CN)CO)=N1	2.899
C-N	CCn1nc(N[NH])nc1N(CN)CO + C[C](C)C (tert-butyl radical)	2.815
C-N	CCn1nc(NNC(C)(C)C)nc1[N]CO + [CH2]N	2.793
N-N	CCn1nc([NH])nc1N(CN)CO + CC(C)(C)[NH]	2.415